Proton affinities of NC(=O)C1CCCCN1 (computed, gas phase, 298.15 K, machine-learned potential, ±0.5 kcal/mol)

ion formed: atom, proton affinity (kcal/mol)
NC(=O)C1CCCC[NH2+]1: N, 228.4
NC(=[OH+])C1CCCCN1: O, 218.9